Calculated conformers of C=C(C)C(CSC)(OC)OC (gas phase, atoms numbered as in the SMILES, hydrogens last, from a machine-learned potential, ±0.1 kcal/mol):

conformer	shape	energy above the lowest (kcal/mol)
1	C1-C2-C4-C5 123°; C2-C4-C5-S6 -62°; C4-C5-S6-C7 180°; C2-C4-O8-C9 60°; C2-C4-O10-C11 176°	0.00
2	C1-C2-C4-C5 115°; C2-C4-C5-S6 -69°; C4-C5-S6-C7 90°; C2-C4-O8-C9 62°; C2-C4-O10-C11 176°	0.12
3	C1-C2-C4-C5 73°; C2-C4-C5-S6 52°; C4-C5-S6-C7 80°; C2-C4-O8-C9 175°; C2-C4-O10-C11 -60°	1.17
4	C1-C2-C4-C5 92°; C2-C4-C5-S6 -63°; C4-C5-S6-C7 -86°; C2-C4-O8-C9 -178°; C2-C4-O10-C11 -66°	1.71
5	C1-C2-C4-C5 -105°; C2-C4-C5-S6 -157°; C4-C5-S6-C7 85°; C2-C4-O8-C9 -177°; C2-C4-O10-C11 -65°	1.94